Calculated bond dissociation enthalpy by substituent (isolated molecules, 298.15 K, ±0.6 kcal/mol)

substituent: molecule | product | bond dissociation enthalpy (kcal/mol)
- fluoro: O=S(=O)(NCF)c1cccc(Cl)c1 | O=S(=O)(NCF)c1cc[c]c(Cl)c1 + [H] | 114.9
- methylsulfonyl: CS(=O)(=O)CNS(=O)(=O)c1cccc(Cl)c1 | CS(=O)(=O)CNS(=O)(=O)c1cc[c]c(Cl)c1 + [H] | 115.0
- cyclopropyl: O=S(=O)(NCC1CC1)c1cccc(Cl)c1 | O=S(=O)(NCC1CC1)c1cc[c]c(Cl)c1 + [H] | 114.8
- dimethylamino: CN(C)CNS(=O)(=O)c1cccc(Cl)c1 | CN(C)CNS(=O)(=O)c1cc[c]c(Cl)c1 + [H] | 114.7
- cyano: N#CCNS(=O)(=O)c1cccc(Cl)c1 | N#CCNS(=O)(=O)c1cc[c]c(Cl)c1 + [H] | 115.0
- aminomethyl: NCCNS(=O)(=O)c1cccc(Cl)c1 | NCCNS(=O)(=O)c1cc[c]c(Cl)c1 + [H] | 114.8
- chloro: O=S(=O)(NCCl)c1cccc(Cl)c1 | O=S(=O)(NCCl)c1cc[c]c(Cl)c1 + [H] | 114.9
- carboxy: O=C(O)CNS(=O)(=O)c1cccc(Cl)c1 | O=C(O)CNS(=O)(=O)c1cc[c]c(Cl)c1 + [H] | 113.5
- formyl: O=CCNS(=O)(=O)c1cccc(Cl)c1 | O=CCNS(=O)(=O)c1cc[c]c(Cl)c1 + [H] | 114.3
- acetoxy: CC(=O)OCNS(=O)(=O)c1cccc(Cl)c1 | CC(=O)OCNS(=O)(=O)c1cc[c]c(Cl)c1 + [H] | 114.8
- hydroxymethyl: O=S(=O)(NCCO)c1cccc(Cl)c1 | O=S(=O)(NCCO)c1cc[c]c(Cl)c1 + [H] | 114.8
- acetyl: CC(=O)CNS(=O)(=O)c1cccc(Cl)c1 | CC(=O)CNS(=O)(=O)c1cc[c]c(Cl)c1 + [H] | 114.9
- methoxycarbonyl: COC(=O)CNS(=O)(=O)c1cccc(Cl)c1 | COC(=O)CNS(=O)(=O)c1cc[c]c(Cl)c1 + [H] | 114.8
- hydroxy: O=S(=O)(NCO)c1cccc(Cl)c1 | O=S(=O)(NCO)c1cc[c]c(Cl)c1 + [H] | 114.9
- carbamoyl: NC(=O)CNS(=O)(=O)c1cccc(Cl)c1 | NC(=O)CNS(=O)(=O)c1cc[c]c(Cl)c1 + [H] | 114.2
- mercapto: O=S(=O)(NCS)c1cccc(Cl)c1 | O=S(=O)(NCS)c1cc[c]c(Cl)c1 + [H] | 114.9
- H: CNS(=O)(=O)c1cccc(Cl)c1 | CNS(=O)(=O)c1cc[c]c(Cl)c1 + [H] | 114.9
- bromo: O=S(=O)(NCBr)c1cccc(Cl)c1 | O=S(=O)(NCBr)c1cc[c]c(Cl)c1 + [H] | 114.9
- methyl: CCNS(=O)(=O)c1cccc(Cl)c1 | CCNS(=O)(=O)c1cc[c]c(Cl)c1 + [H] | 114.9
- nitro: O=[N+]([O-])CNS(=O)(=O)c1cccc(Cl)c1 | O=[N+]([O-])CNS(=O)(=O)c1cc[c]c(Cl)c1 + [H] | 115.0